# Bond dissociation enthalpy by substituent (computed, gas phase, 298.15 K, machine-learned potential, ±2 kJ/mol)

| substituent | molecule | product | bond dissociation enthalpy (kJ/mol) |
| --- | --- | --- | --- |
| acetyl | CC(=O)C1CC(=O)NC1=O | CC(=O)C1CC(=O)[N]C1=O + [H] | 514.8 |
| cyclopropyl | O=C1CC(C2CC2)C(=O)N1 | O=C1CC(C2CC2)C(=O)[N]1 + [H] | 511.7 |
| dimethylphosphino | CP(C)C1CC(=O)NC1=O | CP(C)C1CC(=O)[N]C1=O + [H] | 490.8 |
| 2-hydroxyethyl | O=C1CC(CCO)C(=O)N1 | O=C1CC(CCO)C(=O)[N]1 + [H] | 512.4 |
| 4-nitrophenyl | O=C1CC(c2ccc([N+](=O)[O-])cc2)C(=O)N1 | O=C1CC(c2ccc([N+](=O)[O-])cc2)C(=O)[N]1 + [H] | 514.0 |
| cyclobutyl | O=C1CC(C2CCC2)C(=O)N1 | O=C1CC(C2CCC2)C(=O)[N]1 + [H] | 511.7 |
| cyanomethyl | N#CCC1CC(=O)NC1=O | N#CCC1CC(=O)[N]C1=O + [H] | 515.3 |
| difluoromethyl | O=C1CC(C(F)F)C(=O)N1 | O=C1CC(C(F)F)C(=O)[N]1 + [H] | 516.6 |
| cyano | N#CC1CC(=O)NC1=O | N#CC1CC(=O)[N]C1=O + [H] | 517.6 |
| hydroxymethyl | O=C1CC(CO)C(=O)N1 | O=C1CC(CO)C(=O)[N]1 + [H] | 512.1 |
| 4-fluorophenyl | O=C1CC(c2ccc(F)cc2)C(=O)N1 | O=C1CC(c2ccc(F)cc2)C(=O)[N]1 + [H] | 512.0 |
| nitro | O=C1CC([N+](=O)[O-])C(=O)N1 | O=C1CC([N+](=O)[O-])C(=O)[N]1 + [H] | 518.0 |

| substituent | molecule | product | bond dissociation enthalpy (kJ/mol) |
| --- | --- | --- | --- |
| bromo | Brc1cncc(Br)c1 | Brc1[c]c(Br)cnc1 + [H] | 480.6 |
| ethynyl | C#Cc1cncc(Br)c1 | C#Cc1[c]c(Br)cnc1 + [H] | 480.2 |
| methylthio | CSc1cncc(Br)c1 | CSc1[c]c(Br)cnc1 + [H] | 472.1 |
| acetoxy | CC(=O)Oc1cncc(Br)c1 | CC(=O)Oc1[c]c(Br)cnc1 + [H] | 483.6 |
| chloro | Clc1cncc(Br)c1 | Clc1[c]c(Br)cnc1 + [H] | 482.6 |
| aminomethyl | NCc1cncc(Br)c1 | NCc1[c]c(Br)cnc1 + [H] | 475.5 |
| vinyl | C=Cc1cncc(Br)c1 | C=Cc1[c]c(Br)cnc1 + [H] | 472.7 |
| isopropyl | CC(C)c1cncc(Br)c1 | CC(C)c1[c]c(Br)cnc1 + [H] | 471.6 |
| nitro | O=[N+]([O-])c1cncc(Br)c1 | O=[N+]([O-])c1[c]c(Br)cnc1 + [H] | 488.1 |
| methoxycarbonyl | COC(=O)c1cncc(Br)c1 | COC(=O)c1[c]c(Br)cnc1 + [H] | 480.0 |
| cyano | N#Cc1cncc(Br)c1 | N#Cc1[c]c(Br)cnc1 + [H] | 482.6 |
| trifluoromethyl | FC(F)(F)c1cncc(Br)c1 | FC(F)(F)c1[c]c(Br)cnc1 + [H] | 481.5 |

| substituent | molecule | product | bond dissociation enthalpy (kJ/mol) |
| --- | --- | --- | --- |
| 4-cyanophenyl | N#Cc1ccc(CC(O)Br)cc1 | [CH2]c1ccc(C#N)cc1 + O[CH]Br | 317.0 |
| chloro | OC(Br)CCl | O[CH]Br + [CH2]Cl | 360.3 |
| acetyl | CC(=O)CC(O)Br | [CH2]C(C)=O + O[CH]Br | 355.9 |
| H | CC(O)Br | [CH3] + O[CH]Br | 373.7 |
| allyl | C=CCCC(O)Br | [CH2]CC=C + O[CH]Br | 374.6 |
| vinyl | C=CCC(O)Br | [CH2]C=C + O[CH]Br | 314.1 |
| methylsulfonyl | CS(=O)(=O)CC(O)Br | [CH2]S(C)(=O)=O + O[CH]Br | 382.6 |
| tert-butyl | CC(C)(C)CC(O)Br | [CH2]C(C)(C)C + O[CH]Br | 366.4 |
| trifluoromethoxy | OC(Br)COC(F)(F)F | O[CH]Br + [CH2]OC(F)(F)F | 365.2 |